Vibrations of FC(F)[C@H]1C[C@@H]2CCCC[C@H]2N1, C9H15F2N (computed, isolated molecules, harmonic)

Harmonic vibrations (cm^-1): 38, 80, 116, 192, 200, 289, 306, 322, 347, 387, 446, 455, 518, 524, 572, 596, 663, 797, 836, 854, 860, 892, 913, 940, 961, 983, 1045, 1069, 1078, 1086, 1101, 1112, 1129, 1136, 1148, 1159, 1188, 1232, 1241, 1257, 1278, 1292, 1309, 1326, 1334, 1347, 1353, 1373, 1375, 1383, 1387, 1406, 1416, 1448, 1458, 1491, 1493, 1497, 1507, 1508, 2909, 3008, 3019, 3021, 3022, 3026, 3032, 3061, 3073, 3078, 3080, 3086, 3103, 3112, 3559
Zero-point energy: 6.462 eV
Entropy at 298.15 K (vibrations below 60 cm^-1 counted as 60): 422.9 J/(mol K)
Rotational constants (GHz): 2.226, 0.497, 0.430